## Reaction enthalpies from bond strengths (computed, isolated molecules, 298.15 K, bond dissociation enthalpies in kcal/mol, ±0.6 kcal/mol)

CC(C)C1CN(C(N)=O)CCO1 + CCl → CC(=O)N1CCOC(C(C)C)C1 + NCl
Broken: C-N in CC(C)C1CN(C(N)=O)CCO1 94.5, C-Cl in CCl 83.6
Formed: C-C in CC(=O)N1CCOC(C(C)C)C1 86.2, N-Cl in NCl 61.3
ΔH = 178.1 - 147.5 = 30.6 kcal/mol